## Isomers of C6H7NO3 (calculated, gas phase, 298.15 K, ±1.9 kJ/mol)

{"isomer": "CCc1cc(C(=O)O)on1", "relative_enthalpy_kj_per_mol": 18}
{"isomer": "COc1cc(C(C)=O)no1", "relative_enthalpy_kj_per_mol": 117}
{"isomer": "O=Cc1cc(CCO)no1", "relative_enthalpy_kj_per_mol": 119}
{"isomer": "NC(=O)/C=C\\C(C=O)C=O", "relative_enthalpy_kj_per_mol": 0}
{"isomer": "CCc1ccc(ON=O)o1", "relative_enthalpy_kj_per_mol": 246}